Bond dissociation enthalpy by substituent, calculated (gas phase, 298.15 K, machine-learned potential, ±2 kJ/mol):

substituent	molecule	product	bond dissociation enthalpy (kJ/mol)
2-hydroxyethyl	CC(=O)CC(Br)CCCO	CC(=O)C[C](Br)CCCO + [H]	401
4-nitrophenyl	CC(=O)CC(Br)Cc1ccc([N+](=O)[O-])cc1	CC(=O)C[C](Br)Cc1ccc([N+](=O)[O-])cc1 + [H]	406
hydroxy	CC(=O)CC(Br)CO	CC(=O)C[C](Br)CO + [H]	406
chloromethyl	CC(=O)CC(Br)CCCl	CC(=O)C[C](Br)CCCl + [H]	408
dimethylphosphino	CC(=O)CC(Br)CP(C)C	CC(=O)C[C](Br)CP(C)C + [H]	404
H	CC(=O)CC(C)Br	C[C](Br)CC(C)=O + [H]	407

substituent	molecule	product	bond dissociation enthalpy (kJ/mol)
H	CC(=O)Oc1ccc[nH]1	CC(=O)OC1=CC=C[N]1 + [H]	371
chloro	CC(=O)Oc1ccc(Cl)[nH]1	CC(=O)OC1=CC=C(Cl)[N]1 + [H]	350
hydroxymethyl	CC(=O)Oc1ccc(CO)[nH]1	CC(=O)OC1=CC=C(CO)[N]1 + [H]	357
acetyl	CC(=O)Oc1ccc(C(C)=O)[nH]1	CC(=O)OC1=CC=C(C(C)=O)[N]1 + [H]	382
benzyl	CC(=O)Oc1ccc(Cc2ccccc2)[nH]1	CC(=O)OC1=CC=C(Cc2ccccc2)[N]1 + [H]	360
acetamido	CC(=O)Nc1ccc(OC(C)=O)[nH]1	CC(=O)NC1=CC=C(OC(C)=O)[N]1 + [H]	328
mercapto	CC(=O)Oc1ccc(S)[nH]1	CC(=O)OC1=CC=C(S)[N]1 + [H]	344
carboxy	CC(=O)Oc1ccc(C(=O)O)[nH]1	CC(=O)OC1=CC=C(C(=O)O)[N]1 + [H]	393
amino	CC(=O)Oc1ccc(N)[nH]1	CC(=O)OC1=CC=C(N)[N]1 + [H]	307
bromo	CC(=O)Oc1ccc(Br)[nH]1	CC(=O)OC1=CC=C(Br)[N]1 + [H]	353
formyl	CC(=O)Oc1ccc(C=O)[nH]1	CC(=O)OC1=CC=C(C=O)[N]1 + [H]	386
methylthio	CSc1ccc(OC(C)=O)[nH]1	CSC1=CC=C(OC(C)=O)[N]1 + [H]	344
fluoro	CC(=O)Oc1ccc(F)[nH]1	CC(=O)OC1=CC=C(F)[N]1 + [H]	334
ethynyl	C#Cc1ccc(OC(C)=O)[nH]1	C#CC1=CC=C(OC(C)=O)[N]1 + [H]	364
carbamoyl	CC(=O)Oc1ccc(C(N)=O)[nH]1	CC(=O)OC1=CC=C(C(N)=O)[N]1 + [H]	368
aminomethyl	CC(=O)Oc1ccc(CN)[nH]1	CC(=O)OC1=CC=C(CN)[N]1 + [H]	362
trifluoromethyl	CC(=O)Oc1ccc(C(F)(F)F)[nH]1	CC(=O)OC1=CC=C(C(F)(F)F)[N]1 + [H]	379
nitro	CC(=O)Oc1ccc([N+](=O)[O-])[nH]1	CC(=O)OC1=CC=C([N+](=O)[O-])[N]1 + [H]	388
methoxycarbonyl	COC(=O)c1ccc(OC(C)=O)[nH]1	COC(=O)C1=CC=C(OC(C)=O)[N]1 + [H]	391
acetoxy	CC(=O)Oc1ccc(OC(C)=O)[nH]1	CC(=O)OC1=CC=C(OC(C)=O)[N]1 + [H]	341

substituent	molecule	product	bond dissociation enthalpy (kJ/mol)
tert-butyl	CC(C)(C)CC(=O)NO	CC(C)(C)C[C]=O + [NH]O	326
trimethylsilyl	C[Si](C)(C)CC(=O)NO	C[Si](C)(C)C[C]=O + [NH]O	326
methoxymethyl	COCCC(=O)NO	COCC[C]=O + [NH]O	336
vinyl	C=CCC(=O)NO	C=CC[C]=O + [NH]O	327
acetoxy	CC(=O)OCC(=O)NO	CC(=O)OC[C]=O + [NH]O	329
carboxy	O=C(O)CC(=O)NO	O=[C]CC(=O)O + [NH]O	340
isopropenyl	C=C(C)CC(=O)NO	C=C(C)C[C]=O + [NH]O	328
4-aminophenyl	Nc1ccc(CC(=O)NO)cc1	Nc1ccc(C[C]=O)cc1 + [NH]O	333
methoxy	COCC(=O)NO	COC[C]=O + [NH]O	333
dimethylamino	CN(C)CC(=O)NO	CN(C)C[C]=O + [NH]O	330
4-methoxyphenyl	COc1ccc(CC(=O)NO)cc1	COc1ccc(C[C]=O)cc1 + [NH]O	333
difluoromethyl	O=C(CC(F)F)NO	O=[C]CC(F)F + [NH]O	333
ethyl	CCCC(=O)NO	CCC[C]=O + [NH]O	327
methylthio	CSCC(=O)NO	CSC[C]=O + [NH]O	331
trifluoromethoxy	O=C(COC(F)(F)F)NO	O=[C]COC(F)(F)F + [NH]O	336
4-methylphenyl	Cc1ccc(CC(=O)NO)cc1	Cc1ccc(C[C]=O)cc1 + [NH]O	333
methylsulfonyl	CS(=O)(=O)CC(=O)NO	CS(=O)(=O)C[C]=O + [NH]O	344
dihydroxyboryl	O=C(CB(O)O)NO	O=[C]CB(O)O + [NH]O	326
oxiranyl	O=C(CC1CO1)NO	O=[C]CC1CO1 + [NH]O	336
cyclopropyl	O=C(CC1CC1)NO	O=[C]CC1CC1 + [NH]O	326